## Electron affinities of radicals (computed, isolated molecules, 298.15 K, ±0.6 kcal/mol)

radical: anion; electron affinity (kcal/mol)
COC(=O)[CH]C(=O)N(C)COC(C)=O: COC(=O)[CH-]C(=O)N(C)COC(C)=O; 62.8
[CH2]C(=O)OCN(C)C(=O)CC(=O)OC: [CH2-]C(=O)OCN(C)C(=O)CC(=O)OC; 56.1
COC(=O)[CH]C(=O)N(C)CS: COC(=O)[CH-]C(=O)N(C)CS; 64.3
COC(=O)CC(=O)N(C)C[S]: COC(=O)CC(=O)N(C)C[S-]; 63.9